## Proton affinities of O=CN(COc1ccccc1)CC1CC1, computed (isolated molecules, 298.15 K, machine-learned potential, ±3 kJ/mol)

| ion formed | atom | proton affinity (kJ/mol) |
| --- | --- | --- |
| [OH+]=CN(COc1ccccc1)CC1CC1 | O | 896.9 |